Deprotonation enthalpies, calculated (gas phase, 298.15 K, from a machine-learned potential, ±1.9 kJ/mol):

O=NOCCC(=O)O:

| ion formed | atom | deprotonation enthalpy (kJ/mol) |
| --- | --- | --- |
| O=NOCCC(=O)[O-] | O | 1409 |
| O=NOC[CH-]C(=O)O | C | 1477 |

CC(CN)c1nnco1:

| ion formed | atom | deprotonation enthalpy (kJ/mol) |
| --- | --- | --- |
| CC(C[NH-])c1nnco1 | N | 1614 |

CC(C)CCCC#N:

| ion formed | atom | deprotonation enthalpy (kJ/mol) |
| --- | --- | --- |
| CC(C)CC[CH-]C#N | C | 1562 |

CN=C(CC#N)OC:

| ion formed | atom | deprotonation enthalpy (kJ/mol) |
| --- | --- | --- |
| CN=C([CH-]C#N)OC | C | 1454 |

COC(=O)CC(=O)OC:

| ion formed | atom | deprotonation enthalpy (kJ/mol) |
| --- | --- | --- |
| COC(=O)[CH-]C(=O)OC | C | 1454 |

O=CC1CN(O)CCO1:

| ion formed | atom | deprotonation enthalpy (kJ/mol) |
| --- | --- | --- |
| O=C[C-]1CN(O)CCO1 | C | 1506 |
| O=CC1CN([O-])CCO1 | O | 1529 |

CCCNCC=O:

| ion formed | atom | deprotonation enthalpy (kJ/mol) |
| --- | --- | --- |
| CCCN[CH-]C=O | C | 1505 |
| CCC[N-]CC=O | N | 1579 |

O=C(B(O)O)C1CC1:

| ion formed | atom | deprotonation enthalpy (kJ/mol) |
| --- | --- | --- |
| O=C(B([O-])O)C1CC1 | O | 1466 |
| O=C(B(O)O)[C-]1CC1 | C | 1532 |

CCC1CC(C=O)CO1:

| ion formed | atom | deprotonation enthalpy (kJ/mol) |
| --- | --- | --- |
| CCC1C[C-](C=O)CO1 | C | 1505 |